## Bonds broken and formed, computed (gas phase, 298.15 K, bond dissociation enthalpies in kJ/mol, from a machine-learned potential, ±2 kJ/mol)

CCC(O)=CC(=O)CC(C)=O + bromine (BrBr) -> CCC(O)=CBr + CC(=O)CC(=O)Br; broken C-C in CCC(O)=CC(=O)CC(C)=O 462, Br-Br in bromine (BrBr) 192; formed C-Br in CCC(O)=CBr 353, C-Br in CC(=O)CC(=O)Br 285; ΔH 654 - 638 = 16 kJ/mol

CCC(O)=CC(=O)C[N+](=O)[O-] + hydrogen sulfide (S) -> CCC(O)=CS + O=CC[N+](=O)[O-]; broken C-C in CCC(O)=CC(=O)C[N+](=O)[O-] 469, S-H in hydrogen sulfide (S) 380; formed C-S in CCC(O)=CS 383, C-H in O=CC[N+](=O)[O-] 379; ΔH 849 - 762 = 87 kJ/mol

CN(C)C(O)=CC(=O)Cc1ccc(Cl)cc1 + methane (C) -> CC(=O)C=C(O)N(C)C + Cc1ccc(Cl)cc1; broken C-C in CN(C)C(O)=CC(=O)Cc1ccc(Cl)cc1 326, C-H in methane (C) 438; formed C-C in CC(=O)C=C(O)N(C)C 377, C-H in Cc1ccc(Cl)cc1 374; ΔH 764 - 751 = 13 kJ/mol

COC(=O)CC(=O)C=C(O)CC(C)=O + hydrogen ([H][H]) -> CC(=O)CC(O)=CC=O + methyl acetate (COC(C)=O); broken C-C in COC(=O)CC(=O)C=C(O)CC(C)=O 346, H-H in hydrogen ([H][H]) 435; formed C-H in CC(=O)CC(O)=CC=O 393, C-H in methyl acetate (COC(C)=O) 412; ΔH 781 - 805 = -24 kJ/mol